# Electron affinities of radicals, calculated (isolated molecules, 298.15 K, machine-learned potential, ±2 kJ/mol)

| radical | anion | electron affinity (kJ/mol) |
| --- | --- | --- |
| [CH2]S(=O)(=O)c1cc2ccc(OC)cc2o1 | [CH2-]S(=O)(=O)c1cc2ccc(OC)cc2o1 | 249 |
| CCc1ccnc(C([NH])=O)n1 | CCc1ccnc(C([NH-])=O)n1 | 275 |